# Isomers (computed, gas phase, 298.15 K)

## C6H7NO (±0.18 kcal/mol)

| isomer | relative enthalpy (kcal/mol) |
| --- | --- |
| C=C(/C=C/O)CC#N | 0.0 |
| C=C(/C=C\O)CC#N | 0.6 |

## C7H12F3NO3S (±0.2 kcal/mol)

| isomer | relative enthalpy (kcal/mol) |
| --- | --- |
| NS(=O)(=O)[C@H]1CC[C@@H](CCC(F)(F)F)O1 | 0.0 |
| NS(=O)(=O)[C@H]1CC[C@H](CCC(F)(F)F)O1 | 0.2 |

## C5H11NOS2 (±0.19 kcal/mol)

| isomer | relative enthalpy (kcal/mol) |
| --- | --- |
| CO/C(CS)=N/CSC | 0.0 |
| CO/C(CS)=N\CSC | 4.3 |

## C8H11N3S2 (±0.2 kcal/mol)

| isomer | relative enthalpy (kcal/mol) |
| --- | --- |
| C1C[C@H]2Cc3n[nH]nc3S[C@@H]2CS1 | 0.0 |
| C1C[C@H]2Cc3n[nH]nc3S[C@H]2CS1 | 5.5 |

## C7H9FOS2 (±0.5 kcal/mol)

| isomer | relative enthalpy (kcal/mol) |
| --- | --- |
| C[S@](=O)C[C@H](F)c1cccs1 | 0.0 |
| C[S@](=O)[C@@H](F)Cc1cccs1 | 1.1 |

## C7H16N2O (±0.2 kcal/mol)

| isomer | relative enthalpy (kcal/mol) |
| --- | --- |
| CN(C)[C@H]1CCC[C@@H](O)N1 | 0.0 |
| CN(C)[C@H]1CCC[C@H](O)N1 | 0.6 |

## C8H15NOS (±0.2 kcal/mol)

| isomer | relative enthalpy (kcal/mol) |
| --- | --- |
| C1CN[C@H]2SCCC[C@@H]2OC1 | 0.0 |
| C1CN[C@H]2SCCC[C@H]2OC1 | 2.5 |

## C9H15ClN2O2 (±0.2 kcal/mol)

| isomer | relative enthalpy (kcal/mol) |
| --- | --- |
| NN[C@H]1CC[C@]2(C(=O)OCCl)CC[C@H]12 | 0.0 |
| NN[C@H]1CC[C@@]2(C(=O)OCCl)CC[C@@H]12 | 0.5 |
| NN[C@H]1CC[C@]2(C(=O)OCCl)CC[C@@H]12 | 23.0 |
| NN[C@H]1CC[C@@]2(C(=O)OCCl)CC[C@H]12 | 24.4 |